Electron affinities of radicals, computed (gas phase, 298.15 K, ±0.02 eV)

radical: anion, electron affinity (eV)
- CC(C)OC(=O)[CH]C#N: CC(C)OC(=O)[CH-]C#N, 2.798
- CSCCCCO[O]: CSCCCCO[O-], 1.463
- Cc1cc(CC[O])on1: Cc1cc(CC[O-])on1, 2.337